Computed molecules in contact (isolated molecules, best geometry found, against the relaxed molecules far apart, ±0.4 kJ/mol)

| pair | binding energy (kJ/mol) |
| --- | --- |
| CBN with acetylene, C#C | 9 |
| O=CC[SiH3] with chlorobenzene, Clc1ccccc1 | 19 |

13
CBN and C#C, binding energy 9 kJ/mol
C -1.4199 0.8245 0.7344
B -1.4530 0.3993 -0.7775
N -0.4037 -0.3097 -1.3554
H -2.2839 0.4172 1.2640
H -1.5020 1.9097 0.8272
H -0.5203 0.5044 1.2612
H -2.3811 0.6742 -1.4800
H 0.4183 -0.5854 -0.8454
H -0.4002 -0.5915 -2.3183
C 2.4326 -1.4051 0.7480
C 2.5408 -0.2169 0.5923
H 2.3395 -2.4532 0.8920
H 2.6330 0.8327 0.4574

22
O=CC[SiH3] and Clc1ccccc1, binding energy 19 kJ/mol
O -1.5656 0.2565 -2.6331
C -0.9979 -0.7313 -2.2253
C 0.3703 -1.1466 -2.6490
Si 1.6676 -0.5107 -1.4322
H -1.4753 -1.3708 -1.4619
H 0.5923 -0.7438 -3.6367
H 0.4420 -2.2358 -2.6654
H 1.7279 0.9593 -1.4984
H 1.3208 -0.9375 -0.0634
H 2.9761 -1.0786 -1.8082
Cl -2.5904 -1.4767 1.2396
C -1.3621 -0.2775 1.4892
C -1.3467 0.8547 0.6853
C -0.3514 1.8056 0.8870
C 0.6066 1.6244 1.8787
C 0.5733 0.4837 2.6738
C -0.4130 -0.4776 2.4827
H -2.0889 0.9820 -0.0890
H -0.3273 2.6857 0.2604
H 1.3763 2.3674 2.0301
H 1.3154 0.3370 3.4453
H -0.4501 -1.3693 3.0906